Distorted molecules: calculated positions (Å) and forces (kJ/mol/Å, ±0.9); atoms in the order of the SMILES, hydrogens last

# C=C[C@@H](OC/C=C/c1cccs1)P(C)C

Energy above the relaxed shape: 60.9 kJ/mol

{"atoms": ["C", "C", "C", "O", "C", "C", "C", "C", "C", "C", "C", "S", "P", "C", "C", "H", "H", "H", "H", "H", "H", "H", "H", "H", "H", "H", "H", "H", "H", "H", "H", "H"],
 "positions": [[2.714, -1.407, -2.566], [1.42, -1.358, -2.477], [0.682, -0.459, -1.576], [1.382, 0.101, -0.583], [1.764, -0.762, 0.455], [0.688, -0.995, 1.496], [-0.371, -0.188, 1.573], [-1.437, -0.413, 2.59], [-2.521, 0.373, 2.78], [-3.4, -0.004, 3.824], [-2.966, -1.186, 4.416], [-1.474, -1.735, 3.728], [-0.18, 0.874, -2.649], [1.294, 1.839, -3.022], [-0.943, 1.903, -1.405], [3.365, -0.727, -1.979], [3.216, -2.064, -3.246], [0.831, -2.018, -3.087], [-0.207, -1.016, -1.13], [2.106, -1.71, 0.037], [2.636, -0.309, 0.951], [0.881, -1.86, 2.185], [-0.524, 0.627, 0.974], [-2.674, 1.292, 2.199], [-4.313, 0.465, 4.085], [-3.404, -1.717, 5.18], [0.954, 2.768, -3.53], [1.934, 1.357, -3.703], [1.836, 2.129, -2.125], [-0.243, 2.192, -0.594], [-1.348, 2.789, -1.867], [-1.763, 1.337, -0.912]],
 "forces": [[254.0, 78.1, 33.9], [-128.3, -31.6, -4.1], [-347.5, -73.3, -92.9], [160.2, 164.6, 155.5], [36.4, -41.5, 68.2], [85.2, -35.1, -40.7], [-76.4, -260.5, 299.0], [86.3, -40.5, -29.5], [-76.1, 168.6, -36.6], [104.5, -195.4, 23.4], [87.2, 185.9, -188.9], [-31.1, 33.1, -18.4], [43.4, -141.5, -48.6], [-68.5, 181.6, 24.1], [-20.3, -14.2, 174.1], [-52.2, -52.4, -31.5], [11.1, -26.4, -22.9], [-29.9, -10.5, -15.5], [73.1, 26.1, -54.2], [-5.7, -10.7, 4.5], [-19.0, -2.5, -21.0], [-45.1, 94.9, -63.5], [-12.8, 169.2, -150.8], [8.0, -48.7, 16.7], [-50.7, 44.4, 14.2], [-80.7, -100.2, 144.1], [19.0, -40.5, 29.8], [77.4, -78.0, -74.5], [8.7, -4.2, 6.9], [-21.7, -0.3, -48.6], [-17.6, 24.6, -10.2], [29.0, 37.3, -42.3]]}

# CC(=O)O/C=C/[C@@H]1C[C@@H]1CCl

Energy above the relaxed shape: 38.0 kJ/mol

{"atoms": ["C", "C", "O", "O", "C", "C", "C", "C", "C", "C", "Cl", "H", "H", "H", "H", "H", "H", "H", "H", "H", "H", "H"],
 "positions": [[1.715, -2.397, 3.003], [1.594, -1.113, 2.245], [1.914, -0.026, 2.641], [1.044, -1.341, 1.021], [0.803, -0.332, 0.174], [0.271, -0.398, -0.977], [0.001, 0.726, -1.9], [-0.206, 2.128, -1.4], [-1.369, 1.356, -1.968], [-2.437, 0.906, -1.03], [-3.239, -0.582, -1.637], [2.292, -2.229, 3.906], [0.719, -2.75, 3.264], [2.183, -3.157, 2.383], [1.167, 0.701, 0.631], [-0.009, -1.394, -1.296], [0.492, 0.643, -2.862], [0.198, 2.944, -1.979], [-0.201, 2.284, -0.331], [-1.715, 1.637, -2.952], [-3.222, 1.649, -0.92], [-2.031, 0.658, -0.054]],
 "forces": [[1.0, -0.5, -3.5], [8.2, 42.4, 7.1], [-4.9, -14.3, -6.6], [-19.8, -178.8, 11.5], [267.7, 493.0, 430.0], [-161.4, -131.5, -314.7], [6.4, 7.3, 9.3], [-0.5, 0.4, 0.1], [3.6, 0.0, 2.1], [-1.7, -1.1, -0.3], [-0.6, -0.2, -0.1], [-0.8, 1.2, -1.7], [-1.7, -0.7, -0.4], [0.0, 0.6, 0.0], [-80.2, -210.0, -102.3], [-16.7, -3.9, -33.7], [0.1, -2.1, 2.8], [-0.7, -0.9, 0.0], [1.3, -0.8, 0.8], [-0.4, -0.7, -0.7], [0.6, 0.2, 0.2], [0.4, 0.3, 0.1]]}

# C=CC[C@@H](C=C)N/C=C/CCO

Energy above the relaxed shape: 464.3 kJ/mol

{"atoms": ["C", "C", "C", "C", "C", "C", "N", "C", "C", "C", "C", "O", "H", "H", "H", "H", "H", "H", "H", "H", "H", "H", "H", "H", "H", "H", "H", "H", "H"],
 "positions": [[2.488, -0.656, 3.17], [2.006, -0.636, 2.02], [0.504, -0.62, 1.789], [0.038, 0.743, 0.988], [0.513, 2.005, 1.791], [0.873, 3.087, 1.348], [0.61, 0.865, -0.251], [0.137, -0.131, -1.273], [-0.925, -0.902, -1.275], [-1.276, -1.772, -2.559], [-2.573, -1.046, -3.218], [-2.207, 0.12, -3.559], [1.774, -0.547, 4.252], [3.747, -0.693, 3.224], [2.619, -0.689, 1.106], [0.228, -1.476, 1.156], [-0.104, -0.581, 2.856], [-1.176, 0.78, 0.831], [0.159, 1.836, 2.987], [0.993, 3.869, 1.929], [0.935, 3.257, 0.238], [1.611, 0.98, -0.302], [0.821, -0.068, -2.232], [-1.51, -1.05, -0.507], [-0.451, -1.662, -3.255], [-1.484, -2.797, -2.088], [-3.416, -1.01, -2.53], [-2.812, -1.68, -4.014], [-1.969, 0.652, -2.784]],
 "forces": [[444.2, 37.1, 788.4], [-362.9, -6.8, -523.8], [-169.0, 182.5, 111.5], [-104.5, 17.7, 278.5], [-516.8, -872.4, 585.1], [154.4, 357.9, -643.7], [-76.9, -237.4, -456.5], [356.2, 298.1, -70.0], [192.0, -109.8, -502.3], [-158.9, 88.6, 303.8], [67.5, -557.7, 359.6], [148.2, 635.7, -219.9], [236.0, -46.5, -333.5], [-358.5, 10.7, 48.2], [-17.3, 0.4, 56.2], [-19.5, 18.5, 46.2], [151.9, -46.0, -255.9], [276.3, -18.1, 68.7], [141.9, 68.8, -298.6], [79.0, 359.4, 255.6], [18.7, -22.8, 116.9], [-4.2, -4.4, 19.9], [-142.7, -18.0, 193.6], [-287.1, -49.8, 386.5], [-4.2, -55.6, -15.1], [38.1, 105.9, -137.9], [-17.2, -55.1, 37.2], [-65.0, -47.3, -159.4], [-0.1, -33.8, -39.0]]}

# CO/C(CC=O)=N\COc1ccccc1

Energy above the relaxed shape: 37.4 kJ/mol

{"atoms": ["C", "O", "C", "C", "C", "O", "N", "C", "O", "C", "C", "C", "C", "C", "C", "H", "H", "H", "H", "H", "H", "H", "H", "H", "H", "H", "H", "H"],
 "positions": [[-0.835, 3.411, -2.041], [-0.676, 2.514, -0.912], [-1.18, 1.224, -1.035], [-1.61, 0.726, -2.393], [-0.423, 0.271, -3.224], [-0.05, 0.83, -4.246], [-1.151, 0.414, -0.045], [-0.565, 0.93, 1.209], [-0.613, -0.085, 2.128], [0.308, -1.062, 2.062], [1.249, -1.148, 1.021], [2.111, -2.22, 1.079], [2.098, -3.184, 2.117], [1.094, -3.082, 3.06], [0.253, -1.993, 3.073], [-1.87, 3.631, -2.19], [-0.407, 3.015, -2.949], [-0.321, 4.297, -1.727], [-2.236, -0.162, -2.239], [-2.191, 1.473, -2.916], [0.138, -0.578, -2.792], [-1.254, 1.726, 1.569], [0.427, 1.308, 1.028], [1.28, -0.471, 0.221], [2.898, -2.306, 0.271], [2.811, -4.004, 2.076], [1.137, -3.772, 3.87], [-0.478, -1.914, 3.823]],
 "forces": [[28.1, -53.5, 74.7], [-49.3, -88.1, -61.3], [69.3, -7.0, 58.3], [-33.6, -23.6, 7.0], [53.6, 99.7, -63.8], [-47.2, -71.3, 106.1], [40.5, 93.1, -59.0], [-184.8, 45.2, -115.8], [-35.5, 16.8, 119.5], [28.1, 35.2, -90.3], [-51.4, -100.1, 151.7], [195.6, -93.4, -74.1], [-8.4, 59.4, -158.0], [118.4, 6.8, 26.1], [22.9, -57.3, -41.6], [-65.9, 15.4, -9.6], [20.5, -15.1, -16.0], [24.0, 42.6, -1.8], [12.7, 23.8, 15.8], [0.0, 7.4, -29.6], [-8.8, 0.9, -15.1], [72.9, -37.8, -0.5], [43.3, 23.1, 11.9], [0.6, 67.6, -74.7], [-97.8, 4.0, 99.4], [-23.3, 19.9, 19.8], [-45.2, -41.7, 47.5], [-79.4, 28.6, 73.4]]}